**Electron affinities of radicals, calculated (isolated molecules, 298.15 K, ±3 kJ/mol)**

| radical | anion | electron affinity (kJ/mol) |
| --- | --- | --- |
| Cc1cc(C(F)F)c(OC(C[O])c2nccnn2)nc1S(C)(=O)=O | Cc1cc(C(F)F)c(OC(C[O-])c2nccnn2)nc1S(C)(=O)=O | 263 |
| [CH2]S(=O)(=O)c1nc(OC(CO)c2nccnn2)c(C(F)F)cc1C | [CH2-]S(=O)(=O)c1nc(OC(CO)c2nccnn2)c(C(F)F)cc1C | 270 |
| Cc1cc(C(N)=O)nnc1[O] | Cc1cc(C(N)=O)nnc1[O-] | 335 |